Conformers, calculated (isolated molecules, atoms numbered as in the SMILES, hydrogens last, ±0.4 kJ/mol)

**CNc1nncc(O)n1**

conformer: shape | relative energy (kJ/mol)
1: C1-N2-C3-N4 -7°; C6-C7-O8-H15 180° | 0.0
2: C1-N2-C3-N4 174°; C6-C7-O8-H15 -180° | 0.9
3: C1-N2-C3-N4 -5°; C6-C7-O8-H15 -1° | 16.3
4: C1-N2-C3-N4 -173°; C6-C7-O8-H15 0° | 16.5

**CNc1nncc2cccc(Oc3cccnc3C)c12**

1: C1-N2-C3-N4 6°; C10-C11-O12-C13 19°; C11-O12-C13-C14 -109° | 0.0
2: C1-N2-C3-N4 -6°; C10-C11-O12-C13 -26°; C11-O12-C13-C14 112° | 0.1
3: C1-N2-C3-N4 -4°; C10-C11-O12-C13 -9°; C11-O12-C13-C14 102° | 0.2
4: C1-N2-C3-N4 7°; C10-C11-O12-C13 90°; C11-O12-C13-C14 1° | 4.0